Relaxed molecules, calculated positions (pm). Atoms in the order of the SMILES, hydrogens last

**FC(F)(F)O[C@@H](Br)CCOc1ccccc1**

26
FC(F)(F)O[C@@H](Br)CCOc1ccccc1
F -187.6 351.1 140.8
C -143.4 302.1 26.7
F -192.4 178.9 11.4
F -191.0 375.7 -73.3
O -8.4 301.9 31.8
C 58.1 259.4 -85.4
Br 111.4 414.2 -191.6
C 180.4 181.2 -44.4
C 142.4 53.6 27.8
O 63.5 -22.3 -62.0
C 10.8 -139.4 -15.8
C 37.2 -192.4 110.1
C -21.7 -313.4 146.6
C -105.7 -381.0 59.5
C -131.3 -326.8 -66.3
C -73.6 -206.7 -104.1
H -8.2 201.4 -148.8
H 242.1 243.4 20.4
H 237.7 157.5 -133.8
H 232.5 -1.6 55.5
H 85.6 75.6 118.5
H 102.3 -141.8 179.6
H -1.0 -354.4 244.5
H -150.8 -474.7 88.8
H -196.7 -378.2 -135.3
H -92.5 -163.1 -201.2

Aromatic bonds: C11:C12, C11:C16, C12:C13, C13:C14, C14:C15, C15:C16

Angles: F1–C2–F3 109°, F1–C2–F4 109°, F1–C2–O5 108°, F3–C2–F4 107°, F3–C2–O5 112°, F4–C2–O5 113°, C2–O5–C6 116°, O5–C6–Br7 110°, O5–C6–C8 108°, Br7–C6–C8 110°, C6–C8–C9 111°, C8–C9–O10 107°, C9–O10–C11 117°, O10–C11–C12 124°, O10–C11–C16 116°, C12–C11–C16 120°, C11–C12–C13 119°, C12–C13–C14 121°, C13–C14–C15 119°, C14–C15–C16 120°, C11–C16–C15 120°

C6 [C@@H]: H17, Br7, C8 clockwise seen from O5

**C[S@@](=O)[C@H]1C(=O)OC[C@H]1c1ccc([N+](=O)[O-])cc1**

29
C[S@@](=O)[C@H]1C(=O)OC[C@H]1c1ccc([N+](=O)[O-])cc1
C 121.2 -135.7 336.2
S 21.0 -55.0 211.7
O -37.5 65.7 275.1
C 159.1 10.0 112.8
C 239.1 -93.8 35.8
O 265.0 -206.3 67.3
O 280.1 -39.1 -80.6
C 234.1 97.1 -90.8
C 113.7 107.6 3.0
C -17.0 67.7 -61.9
C -134.9 129.5 -20.0
C -257.1 94.5 -75.5
C -259.6 -3.9 -173.0
N -388.5 -42.0 -232.2
O -488.0 18.3 -194.7
O -388.3 -131.6 -315.4
C -144.7 -67.6 -216.9
C -23.1 -30.9 -160.7
H 51.6 -178.8 407.8
H 183.1 -60.5 384.8
H 181.1 -213.0 288.5
H 225.7 60.4 183.4
H 209.4 115.4 -194.9
H 314.9 163.1 -59.8
H 104.1 208.1 43.3
H -131.1 203.7 58.5
H -349.1 141.2 -44.1
H -151.3 -143.7 -292.9
H 66.9 -80.5 -194.5

Double bonds: S2=O3, C5=O6, N14=O15
Aromatic bonds: C10:C11, C10:C18, C11:C12, C12:C13, C13:C17, C17:C18

Angles: C1–S2–O3 107°, C1–S2–C4 97°, O3–S2–C4 104°, S2–C4–C5 116°, S2–C4–C9 113°, C5–C4–C9 103°, C4–C5–O6 129°, C4–C5–O7 109°, O6–C5–O7 123°, C5–O7–C8 110°, O7–C8–C9 106°, C4–C9–C8 99°, C4–C9–C10 113°, C8–C9–C10 114°, C9–C10–C11 119°, C9–C10–C18 122°, C11–C10–C18 119°, C10–C11–C12 121°, C11–C12–C13 118°, C12–C13–N14 119°, C12–C13–C17 122°, N14–C13–C17 119°, C13–N14–O15 118°, C13–N14–O16 118°, O15–N14–O16 125°, C13–C17–C18 118°, C10–C18–C17 121°

**C/N=C(\COc1ccccc1)[S@@](C)=O**

27
C/N=C(\COc1ccccc1)[S@@](C)=O
C 186.8 -227.6 -19.0
N 141.2 -144.0 -129.1
C 145.6 -18.3 -119.3
C 194.9 66.0 -3.2
O 138.3 23.9 119.5
C 3.3 40.8 135.0
C -54.0 -29.8 240.7
C -189.8 -18.2 265.5
C -269.5 63.0 185.1
C -211.3 132.9 80.4
C -74.7 122.8 54.1
S 96.7 74.0 -269.5
C -64.4 -3.3 -288.4
O 74.4 215.4 -229.1
H 263.8 -180.6 42.2
H 101.8 -250.5 45.2
H 224.2 -320.8 -60.6
H 176.1 171.4 -23.3
H 302.4 51.6 8.2
H 9.4 -92.3 302.0
H -233.7 -73.2 347.6
H -375.5 71.8 204.4
H -271.8 197.1 17.7
H -31.8 179.3 -27.6
H -108.6 40.2 -377.8
H -124.5 18.8 -200.4
H -49.1 -110.2 -300.2

Double bonds: N2=C3, S12=O14
Aromatic bonds: C6:C7, C6:C11, C7:C8, C8:C9, C9:C10, C10:C11

Angles: C1–N2–C3 120°, N2–C3–C4 129°, N2–C3–S12 115°, C4–C3–S12 116°, C3–C4–O5 112°, C4–O5–C6 117°, O5–C6–C7 115°, O5–C6–C11 124°, C7–C6–C11 121°, C6–C7–C8 120°, C7–C8–C9 120°, C8–C9–C10 119°, C9–C10–C11 121°, C6–C11–C10 119°, C3–S12–C13 96°, C3–S12–O14 107°, C13–S12–O14 108°

N2=C3 E: C1 and S12 on opposite sides